**Calculated conformers (gas phase, atoms numbered as in the SMILES, hydrogens last, machine-learned potential, ±0.004 eV)**

CCc1cccnc1C(=O)c1ccccc1/C(=C/N)NN

conformer	shape	energy above the lowest (eV)
1	C1-C2-C3-C4 -107°; N7-C8-C9-O10 -157°; C8-C9-C11-C12 -131°; C15-C16-C17-C18 -133°; C17-C18-N19-H35 165°; hydrogen bond N21-H···N7 2.19 Å	0.000
2	C1-C2-C3-C4 84°; N7-C8-C9-O10 -140°; C8-C9-C11-C12 -132°; C15-C16-C17-C18 -128°; C17-C18-N19-H35 -27°	0.005
3	C1-C2-C3-C4 -105°; N7-C8-C9-O10 -159°; C8-C9-C11-C12 -127°; C15-C16-C17-C18 -134°; C17-C18-N19-H35 157°	0.019
4	C1-C2-C3-C4 -105°; N7-C8-C9-O10 55°; C8-C9-C11-C12 -133°; C15-C16-C17-C18 -139°; C17-C18-N19-H35 31°	0.095

CCc1cccnc1NO

conformer	shape	energy above the lowest (eV)
1	C1-C2-C3-C4 -5°; N7-C8-N9-O10 -12°; C8-N9-O10-H20 6°; hydrogen bond O10-H···N7 1.88 Å	0.000
2	C1-C2-C3-C4 -96°; N7-C8-N9-O10 13°; C8-N9-O10-H20 -7°; hydrogen bond O10-H···N7 1.88 Å	0.006
3	C1-C2-C3-C4 -83°; N7-C8-N9-O10 125°; C8-N9-O10-H20 130°	0.060
4	C1-C2-C3-C4 104°; N7-C8-N9-O10 122°; C8-N9-O10-H20 -55°	0.156

CCc1ccn(C(=O)Nc2ccccc2CC)c1

conformer	shape	energy above the lowest (eV)
1	C1-C2-C3-C4 -179°; C5-N6-C7-O8 13°; N6-C7-N9-C10 -180°; C7-N9-C10-C11 9°; C14-C15-C16-C17 -101°	0.000
2	C1-C2-C3-C4 65°; C5-N6-C7-O8 -11°; N6-C7-N9-C10 176°; C7-N9-C10-C11 8°; C14-C15-C16-C17 -102°	0.000
3	C1-C2-C3-C4 -63°; C5-N6-C7-O8 167°; N6-C7-N9-C10 175°; C7-N9-C10-C11 8°; C14-C15-C16-C17 -102°	0.008
4	C1-C2-C3-C4 -60°; C5-N6-C7-O8 15°; N6-C7-N9-C10 -177°; C7-N9-C10-C11 2°; C14-C15-C16-C17 0°	0.023
5	C1-C2-C3-C4 -66°; C5-N6-C7-O8 -15°; N6-C7-N9-C10 179°; C7-N9-C10-C11 -12°; C14-C15-C16-C17 1°	0.023

CCc1ccnc(N)c1O[C@]1(CCO)OC[C@H]([P@](C)CC=O)CS1

conformer	shape	energy above the lowest (eV)
1	C1-C2-C3-C4 -73°; N6-C7-N8-H32 -151°; C7-C9-O10-C11 -91°; C9-O10-C11-C12 -171°; O10-C11-C12-C13 61°; hydrogen bond N8-H···O15 2.13 Å	0.000
2	C1-C2-C3-C4 -60°; N6-C7-N8-H32 149°; C7-C9-O10-C11 -89°; C9-O10-C11-C12 165°; O10-C11-C12-C13 -58°; O10 on C11 equatorial; C12 on C11 axial; P18 on C17 axial; hydrogen bond O14-H···O15 2.13 Å	0.044
3	C1-C2-C3-C4 -96°; N6-C7-N8-H32 -149°; C7-C9-O10-C11 -87°; C9-O10-C11-C12 -179°; O10-C11-C12-C13 -67°; hydrogen bond N8-H···O15 2.08 Å	0.077
4	C1-C2-C3-C4 104°; N6-C7-N8-H32 15°; C7-C9-O10-C11 103°; C9-O10-C11-C12 142°; O10-C11-C12-C13 173°; hydrogen bond O14-H···O15 1.99 Å	0.094
5	C1-C2-C3-C4 -99°; N6-C7-N8-H32 16°; C7-C9-O10-C11 -86°; C9-O10-C11-C12 -149°; O10-C11-C12-C13 -50°; hydrogen bond N8-H···O15 2.13 Å	0.100

CCc1ccnc(N)c1O[C@]1(CCO)OC[C@H]([P@@](C)CC=O)CS1

conformer	shape	energy above the lowest (eV)
1	C1-C2-C3-C4 -96°; N6-C7-N8-H32 19°; C7-C9-O10-C11 -91°; C9-O10-C11-C12 13°; O10-C11-C12-C13 -174°; O10 on C11 axial; C12 on C11 equatorial; P18 on C17 equatorial	0.000
2	C1-C2-C3-C4 -68°; N6-C7-N8-H32 161°; C7-C9-O10-C11 -91°; C9-O10-C11-C12 -176°; O10-C11-C12-C13 177°; hydrogen bond O14-H···O15 1.97 Å	0.065
3	C1-C2-C3-C4 -62°; N6-C7-N8-H32 -156°; C7-C9-O10-C11 -89°; C9-O10-C11-C12 178°; O10-C11-C12-C13 177°; hydrogen bond N8-H···O15 2.26 Å; hydrogen bond O14-H···O15 2.00 Å	0.070
4	C1-C2-C3-C4 -64°; N6-C7-N8-H32 -16°; C7-C9-O10-C11 -89°; C9-O10-C11-C12 -177°; O10-C11-C12-C13 -63°; hydrogen bond N8-H···O15 2.21 Å	0.145
5	C1-C2-C3-C4 -97°; N6-C7-N8-H32 25°; C7-C9-O10-C11 -88°; C9-O10-C11-C12 -173°; O10-C11-C12-C13 -63°	0.154

CCc1ccnc(N)c1O[C@]1(CCO)OC[C@@H]([P@](C)CC=O)CS1

conformer	shape	energy above the lowest (eV)
1	C1-C2-C3-C4 -100°; N6-C7-N8-H32 -16°; C7-C9-O10-C11 -87°; C9-O10-C11-C12 -154°; O10-C11-C12-C13 -54°; hydrogen bond N8-H···O15 2.02 Å; hydrogen bond O14-H···O15 2.13 Å	0.000
2	C1-C2-C3-C4 -96°; N6-C7-N8-H32 -13°; C7-C9-O10-C11 -87°; C9-O10-C11-C12 180°; O10-C11-C12-C13 -163°; hydrogen bond N8-H···O15 2.10 Å; hydrogen bond O14-H···O15 2.07 Å	0.041
3	C1-C2-C3-C4 -69°; N6-C7-N8-H32 -153°; C7-C9-O10-C11 -88°; C9-O10-C11-C12 -163°; O10-C11-C12-C13 -167°; hydrogen bond N8-H···O15 2.07 Å	0.162
4	C1-C2-C3-C4 -95°; N6-C7-N8-H32 24°; C7-C9-O10-C11 -92°; C9-O10-C11-C12 -169°; O10-C11-C12-C13 -56°; O10 on C11 axial; C12 on C11 equatorial; P18 on C17 axial	0.169
5	C1-C2-C3-C4 51°; N6-C7-N8-H32 152°; C7-C9-O10-C11 97°; C9-O10-C11-C12 -167°; O10-C11-C12-C13 47°; hydrogen bond N8-H···O14 2.19 Å	0.221